## Conformers (computed, isolated molecules, atoms numbered as in the SMILES, hydrogens last, ±0.1 kcal/mol)

### CS[C@@H]1CCCC[C@H]1C(C)C

conformer,shape,energy above the lowest (kcal/mol)
1,C1-S2-C3-C4 72°; C7-C8-C9-C10 -62°; S2 on C3 equatorial; C9 on C8 equatorial,0.00
2,C1-S2-C3-C4 -65°; C7-C8-C9-C10 -57°; S2 on C3 equatorial; C9 on C8 equatorial,0.09
3,C1-S2-C3-C4 65°; C7-C8-C9-C10 84°; S2 on C3 equatorial; C9 on C8 equatorial,1.93
4,C1-S2-C3-C4 -70°; C7-C8-C9-C10 85°; S2 on C3 equatorial; C9 on C8 equatorial,1.99

### COC(=O)[C@@H](N)O/N=C/Oc1nnc(Cl)s1

conformer,shape,energy above the lowest (kcal/mol)
1,C1-O2-C3-O4 -1°; O2-C3-C5-N6 146°; C3-C5-N6-H21 51°; C3-C5-O7-N8 171°; C5-O7-N8-C9 178°,0.00
2,C1-O2-C3-O4 -1°; O2-C3-C5-N6 145°; C3-C5-N6-H21 51°; C3-C5-O7-N8 173°; C5-O7-N8-C9 180°,0.02
3,C1-O2-C3-O4 -2°; O2-C3-C5-N6 168°; C3-C5-N6-H21 172°; C3-C5-O7-N8 -57°; C5-O7-N8-C9 -179°,0.53
4,C1-O2-C3-O4 -2°; O2-C3-C5-N6 167°; C3-C5-N6-H21 48°; C3-C5-O7-N8 -59°; C5-O7-N8-C9 175°,0.60
5,C1-O2-C3-O4 -1°; O2-C3-C5-N6 144°; C3-C5-N6-H21 175°; C3-C5-O7-N8 171°; C5-O7-N8-C9 173°,1.50

### NC[C@@H]1C=C(N)C1

conformer,shape,energy above the lowest (kcal/mol)
1,H8-N1-C2-C3 -58°; N1-C2-C3-C4 51°; C4-C5-N6-H14 -21°,0.00
2,H8-N1-C2-C3 61°; N1-C2-C3-C4 171°; C4-C5-N6-H14 -21°,0.08
3,H8-N1-C2-C3 67°; N1-C2-C3-C4 169°; C4-C5-N6-H14 22°,0.34
4,H8-N1-C2-C3 66°; N1-C2-C3-C4 47°; C4-C5-N6-H14 153°,0.38
5,H8-N1-C2-C3 53°; N1-C2-C3-C4 39°; C4-C5-N6-H14 -151°,2.33

### COC(=O)[C@@H]1C[C@@H]2CCS[C@@H](B(O)O)[C@@H]2N1P(C)C

conformer,shape,energy above the lowest (kcal/mol)
1,C1-O2-C3-O4 0°; O2-C3-C5-C6 100°; S10-C11-B12-O13 25°; C11-B12-O13-H32 -3°; C11-B12-O14-H33 -6°; C6 on C7 axial; B12 on C11 equatorial; N16 on C15 equatorial,0.00
2,C1-O2-C3-O4 -1°; O2-C3-C5-C6 83°; S10-C11-B12-O13 20°; C11-B12-O13-H32 1°; C11-B12-O14-H33 -7°,0.45
3,C1-O2-C3-O4 -1°; O2-C3-C5-C6 78°; S10-C11-B12-O13 -72°; C11-B12-O13-H32 3°; C11-B12-O14-H33 5°,4.08
4,C1-O2-C3-O4 0°; O2-C3-C5-C6 -103°; S10-C11-B12-O13 107°; C11-B12-O13-H32 6°; C11-B12-O14-H33 -1°,4.41
5,C1-O2-C3-O4 -7°; O2-C3-C5-C6 47°; S10-C11-B12-O13 -142°; C11-B12-O13-H32 179°; C11-B12-O14-H33 -7°,6.28

### COC(=O)[C@@H]1C[C@@H]2CCS[C@@H](B(O)O)[C@H]2N1P(C)C

conformer,shape,energy above the lowest (kcal/mol)
1,C1-O2-C3-O4 -6°; O2-C3-C5-C6 68°; S10-C11-B12-O13 156°; C11-B12-O13-H32 -2°; C11-B12-O14-H33 4°; C6 on C7 equatorial; B12 on C11 axial; N16 on C15 equatorial,0.00
2,C1-O2-C3-O4 -6°; O2-C3-C5-C6 67°; S10-C11-B12-O13 154°; C11-B12-O13-H32 -1°; C11-B12-O14-H33 -177°; C6 on C7 equatorial; B12 on C11 axial; N16 on C15 equatorial,1.52
3,C1-O2-C3-O4 -6°; O2-C3-C5-C6 55°; S10-C11-B12-O13 150°; C11-B12-O13-H32 -1°; C11-B12-O14-H33 -177°; C6 on C7 equatorial; B12 on C11 axial; N16 on C15 equatorial,4.50
4,C1-O2-C3-O4 -1°; O2-C3-C5-C6 -103°; S10-C11-B12-O13 92°; C11-B12-O13-H32 -176°; C11-B12-O14-H33 176°; C6 on C7 equatorial; B12 on C11 axial; N16 on C15 equatorial,5.59
5,C1-O2-C3-O4 -6°; O2-C3-C5-C6 25°; S10-C11-B12-O13 -123°; C11-B12-O13-H32 -179°; C11-B12-O14-H33 178°,16.31

### COC(=O)[C@@H]1C[C@@H]2CCS[C@H](B(O)O)[C@@H]2N1P(C)C

conformer,shape,energy above the lowest (kcal/mol)
1,C1-O2-C3-O4 -1°; O2-C3-C5-C6 86°; S10-C11-B12-O13 -172°; C11-B12-O13-H32 6°; C11-B12-O14-H33 176°,0.00
2,C1-O2-C3-O4 0°; O2-C3-C5-C6 82°; S10-C11-B12-O13 13°; C11-B12-O13-H32 175°; C11-B12-O14-H33 6°,1.34
3,C1-O2-C3-O4 -2°; O2-C3-C5-C6 74°; S10-C11-B12-O13 -151°; C11-B12-O13-H32 9°; C11-B12-O14-H33 -6°,1.73
4,C1-O2-C3-O4 0°; O2-C3-C5-C6 78°; S10-C11-B12-O13 -64°; C11-B12-O13-H32 177°; C11-B12-O14-H33 6°,5.93
5,C1-O2-C3-O4 -1°; O2-C3-C5-C6 87°; S10-C11-B12-O13 118°; C11-B12-O13-H32 -178°; C11-B12-O14-H33 -178°,6.16